# Conformers, calculated (gas phase, atoms numbered as in the SMILES, hydrogens last, machine-learned potential, ±0.4 kJ/mol)

## COC1CCN(OC(C)=O)CC1

conformer  shape                                                                                            relative energy (kJ/mol)
1          C1-O2-C3-C4 170°; C5-N6-O7-C8 -156°; N6-O7-C8-C9 177°; O2 on C3 axial; O7 on N6 equatorial       0.00
2          C1-O2-C3-C4 168°; C5-N6-O7-C8 121°; N6-O7-C8-C9 -180°; O2 on C3 equatorial; O7 on N6 equatorial  5.14
3          C1-O2-C3-C4 72°; C5-N6-O7-C8 -123°; N6-O7-C8-C9 0°; O2 on C3 axial; O7 on N6 equatorial          6.56
4          C1-O2-C3-C4 166°; C5-N6-O7-C8 121°; N6-O7-C8-C9 0°; O2 on C3 equatorial; O7 on N6 equatorial     7.30
5          C1-O2-C3-C4 170°; C5-N6-O7-C8 -121°; N6-O7-C8-C9 1°; O2 on C3 equatorial; O7 on N6 axial         12.16

## CON1CCC(Br)CC1

conformer  shape                                                         relative energy (kJ/mol)
1          C1-O2-N3-C4 -120°; O2 on N3 equatorial; Br7 on C6 equatorial  0.00
2          C1-O2-N3-C4 121°; O2 on N3 equatorial; Br7 on C6 axial        0.85
3          C1-O2-N3-C4 -120°; O2 on N3 axial; Br7 on C6 equatorial       3.76
4          C1-O2-N3-C4 -62°; O2 on N3 equatorial; Br7 on C6 axial        21.48
5          C1-O2-N3-C4 62°; O2 on N3 equatorial; Br7 on C6 equatorial    23.18